Conformers (calculated, isolated molecules, atoms numbered as in the SMILES, hydrogens last, ±0.1 kcal/mol)

COCNC(=O)NC(=O)OC

{"conformer": "1", "shape": "C1-O2-C3-N4 -67°; O2-C3-N4-C5 -87°; C3-N4-C5-O6 -6°; N4-C5-N7-C8 -4°; C5-N7-C8-O9 1°; hydrogen bond N4-H···O9 1.92 Å", "energy_above_the_lowest_kcal_per_mol": 0.00}
{"conformer": "2", "shape": "C1-O2-C3-N4 -180°; O2-C3-N4-C5 172°; C3-N4-C5-O6 1°; N4-C5-N7-C8 2°; C5-N7-C8-O9 179°", "energy_above_the_lowest_kcal_per_mol": 6.33}
{"conformer": "3", "shape": "C1-O2-C3-N4 176°; O2-C3-N4-C5 174°; C3-N4-C5-O6 -3°; N4-C5-N7-C8 -2°; C5-N7-C8-O9 -178°", "energy_above_the_lowest_kcal_per_mol": 6.36}

N#Cc1ccc(/C=C/C=C/N)cc1

{"conformer": "1", "shape": "C5-C6-C7-C8 -177°; C7-C8-C9-C10 -179°; C9-C10-N11-H20 -18°", "energy_above_the_lowest_kcal_per_mol": 0.00}
{"conformer": "2", "shape": "C5-C6-C7-C8 -166°; C7-C8-C9-C10 30°; C9-C10-N11-H20 -149°", "energy_above_the_lowest_kcal_per_mol": 3.08}

C=C/C=C(\C(=O)O)C(=O)CC

{"conformer": "1", "shape": "C1-C2-C3-C4 180°; C3-C4-C5-O6 10°; C4-C5-O7-H16 -3°; C3-C4-C8-O9 172°; C4-C8-C10-C11 -176°; hydrogen bond O7-H···O9 1.66 Å", "energy_above_the_lowest_kcal_per_mol": 0.00}
{"conformer": "2", "shape": "C1-C2-C3-C4 178°; C3-C4-C5-O6 -137°; C4-C5-O7-H16 -179°; C3-C4-C8-O9 7°; C4-C8-C10-C11 170°", "energy_above_the_lowest_kcal_per_mol": 2.89}

O=C(O)[C@@H]1N[C@H]1c1cccs1

{"conformer": "1", "shape": "O1-C2-O3-H12 1°; O1-C2-C4-N5 19°; N5-C6-C7-C8 -1°", "energy_above_the_lowest_kcal_per_mol": 0.00}
{"conformer": "2", "shape": "O1-C2-O3-H12 -1°; O1-C2-C4-N5 -156°; N5-C6-C7-C8 0°", "energy_above_the_lowest_kcal_per_mol": 1.79}
{"conformer": "3", "shape": "O1-C2-O3-H12 174°; O1-C2-C4-N5 -176°; N5-C6-C7-C8 99°; hydrogen bond O3-H···N5 1.99 Å", "energy_above_the_lowest_kcal_per_mol": 2.46}
{"conformer": "4", "shape": "O1-C2-O3-H12 -1°; O1-C2-C4-N5 -157°; N5-C6-C7-C8 120°", "energy_above_the_lowest_kcal_per_mol": 3.08}
{"conformer": "5", "shape": "O1-C2-O3-H12 0°; O1-C2-C4-N5 39°; N5-C6-C7-C8 -45°", "energy_above_the_lowest_kcal_per_mol": 4.49}

NCc1coc(C(F)(F)F)n1

{"conformer": "1", "shape": "H12-N1-C2-C3 168°; N1-C2-C3-C4 -12°; O5-C6-C7-F8 66°", "energy_above_the_lowest_kcal_per_mol": 0.00}
{"conformer": "2", "shape": "H12-N1-C2-C3 -57°; N1-C2-C3-C4 -122°; O5-C6-C7-F8 179°", "energy_above_the_lowest_kcal_per_mol": 0.00}
{"conformer": "3", "shape": "H12-N1-C2-C3 58°; N1-C2-C3-C4 117°; O5-C6-C7-F8 177°", "energy_above_the_lowest_kcal_per_mol": 0.70}

NCOC(=O)[C@@H](O)Cl

{"conformer": "1", "shape": "H9-N1-C2-O3 62°; N1-C2-O3-C4 -175°; C2-O3-C4-O5 -4°; O3-C4-C6-O7 161°; C4-C6-O7-H14 28°; hydrogen bond O7-H···O5 2.13 Å", "energy_above_the_lowest_kcal_per_mol": 0.00}
{"conformer": "2", "shape": "H9-N1-C2-O3 -102°; N1-C2-O3-C4 73°; C2-O3-C4-O5 -1°; O3-C4-C6-O7 160°; C4-C6-O7-H14 28°; hydrogen bond O7-H···O5 2.13 Å", "energy_above_the_lowest_kcal_per_mol": 1.59}
{"conformer": "3", "shape": "H9-N1-C2-O3 -61°; N1-C2-O3-C4 -178°; C2-O3-C4-O5 3°; O3-C4-C6-O7 -36°; C4-C6-O7-H14 44°", "energy_above_the_lowest_kcal_per_mol": 2.15}
{"conformer": "4", "shape": "H9-N1-C2-O3 108°; N1-C2-O3-C4 177°; C2-O3-C4-O5 -4°; O3-C4-C6-O7 159°; C4-C6-O7-H14 28°; hydrogen bond O7-H···O5 2.13 Å", "energy_above_the_lowest_kcal_per_mol": 3.30}